Computed positions (Å) and forces (kcal/mol/Å, ±0.2), distorted molecules. Atoms in the order of the SMILES, hydrogens last

**C=C[C@H](C=O)C[C@H](C=C)[N+](=O)[O-]**

Energy above the relaxed shape: 34.5 kcal/mol

atom,x (Å),y (Å),z (Å),Fx (kcal/mol/Å),Fy (kcal/mol/Å),Fz (kcal/mol/Å)
C1,-3.545,-0.051,0.224,-89.9,-12.6,2.7
C2,-2.533,0.703,0.080,122.1,75.5,-19.5
C3,-1.150,0.265,0.546,25.5,-52.2,52.5
C4,-0.678,1.119,1.808,16.8,53.7,-91.5
O5,0.185,2.001,1.588,-42.9,-51.2,39.3
C6,-0.042,0.177,-0.557,-40.7,41.8,-10.1
C7,1.308,-0.340,-0.163,-54.9,-50.0,-32.7
C8,2.227,-0.357,-1.293,-16.0,-54.1,-21.5
C9,3.367,0.269,-1.279,27.8,14.0,-22.8
N10,1.014,-1.774,0.404,19.1,86.9,-152.9
O11,1.179,-1.859,1.525,11.8,-40.5,164.1
O12,0.663,-2.573,-0.417,-18.0,-45.1,-13.6
H13,-4.484,0.377,-0.118,-4.2,-13.9,2.2
H14,-3.534,-0.966,0.776,0.8,-10.2,-1.1
H15,-2.480,1.733,-0.420,-15.5,-37.4,14.8
H16,-1.276,-0.795,1.009,0.4,32.3,-19.2
H17,-1.372,1.080,2.660,14.0,-0.2,9.6
H18,-0.463,-0.397,-1.412,9.6,8.8,11.5
H19,0.147,1.231,-0.876,-5.5,-16.9,-1.8
H20,1.657,0.131,0.657,30.7,40.1,57.2
H21,2.005,-1.069,-2.109,-3.4,14.7,10.0
H22,4.034,0.220,-2.130,0.9,1.0,4.0
H23,3.607,0.900,-0.471,11.3,15.7,18.7

**C/N=C(\CC(C)C)[S@](C)=O**

Energy above the relaxed shape: 42.4 kcal/mol

atom,x (Å),y (Å),z (Å),Fx (kcal/mol/Å),Fy (kcal/mol/Å),Fz (kcal/mol/Å)
C1,-2.242,0.544,1.537,63.6,36.9,39.1
N2,-1.091,1.446,1.122,-219.0,52.0,56.0
C3,-0.015,1.056,0.907,159.1,-77.6,-54.1
C4,0.559,-0.306,0.856,20.0,-70.5,97.1
C5,0.663,-1.036,-0.440,-11.0,-5.1,-45.8
C6,1.405,-2.360,-0.349,24.4,3.6,55.7
C7,-0.717,-1.289,-1.140,-3.5,81.9,213.8
S8,1.146,2.332,0.390,39.2,6.8,-12.5
C9,0.425,2.692,-1.194,-44.5,-10.7,0.7
O10,2.435,1.650,0.057,-1.5,5.0,9.4
H11,-2.638,0.932,2.475,1.3,3.5,-3.2
H12,-2.961,0.621,0.820,-43.9,2.8,-45.1
H13,-1.941,-0.457,1.707,6.7,-22.6,-2.0
H14,1.565,-0.307,1.385,-16.8,10.2,-26.4
H15,0.063,-1.057,1.648,4.4,38.9,-37.2
H16,1.188,-0.374,-1.112,13.9,2.9,-6.6
H17,2.432,-2.310,0.099,-13.7,13.1,-16.0
H18,0.956,-3.050,0.379,-13.0,3.2,-8.3
H19,1.484,-2.850,-1.279,-0.1,-11.6,-26.2
H20,-1.262,-1.903,-0.412,-3.2,-9.0,-12.6
H21,-0.656,-1.664,-1.996,12.6,-73.6,-164.5
H22,-1.272,-0.356,-1.112,-2.0,4.9,-12.1
H23,0.898,3.552,-1.619,14.1,4.3,-6.6
H24,-0.609,2.987,-0.972,2.2,-0.4,-1.7
H25,0.370,1.810,-1.861,11.1,11.0,8.9

**NCCOC(=O)/C=C/Br**

Energy above the relaxed shape: 59.5 kcal/mol

atom,x (Å),y (Å),z (Å),Fx (kcal/mol/Å),Fy (kcal/mol/Å),Fz (kcal/mol/Å)
N1,-0.504,-0.105,-2.651,-140.7,-115.1,-202.5
C2,-1.567,-0.035,-1.843,-89.7,87.3,41.0
C3,-1.239,-0.538,-0.528,-1.5,-19.3,82.7
O4,-0.012,0.127,-0.056,-27.0,26.2,-33.7
C5,0.356,-0.159,1.148,57.6,-65.6,59.1
O6,-0.062,-1.079,1.840,-16.8,23.8,-15.9
C7,1.656,0.524,1.571,-112.3,-26.7,-65.6
C8,2.078,0.393,2.744,47.9,-55.5,138.3
Br9,3.577,1.338,3.419,-6.0,-0.5,-2.4
H10,0.236,0.319,-2.490,191.4,113.0,67.7
H11,-0.804,0.288,-3.612,19.2,-28.5,42.6
H12,-2.465,-0.640,-2.146,20.3,15.9,-5.0
H13,-1.875,1.133,-1.782,-5.7,-54.0,9.8
H14,-0.900,-1.619,-0.631,-25.4,25.5,13.6
H15,-2.076,-0.252,0.286,42.0,-31.1,-43.5
H16,1.843,1.306,0.996,38.7,73.4,-60.2
H17,1.731,-0.422,3.460,8.0,31.1,-26.0

**COc1ccc(CC(=O)CF)cc1**

Energy above the relaxed shape: 5.5 kcal/mol

atom,x (Å),y (Å),z (Å),Fx (kcal/mol/Å),Fy (kcal/mol/Å),Fz (kcal/mol/Å)
C1,2.947,1.684,2.324,-15.0,25.1,-25.3
O2,2.426,0.398,2.216,5.3,-19.6,13.7
C3,1.599,0.105,1.198,-5.4,2.2,-8.2
C4,1.216,1.017,0.225,-7.1,6.9,-13.5
C5,0.352,0.654,-0.805,1.3,-28.7,6.3
C6,-0.125,-0.677,-0.887,-7.4,39.9,-6.1
C7,-1.122,-1.067,-1.942,27.1,-30.9,-31.6
C8,-2.477,-1.184,-1.368,-27.5,-4.2,15.0
O9,-3.024,-2.241,-1.102,9.2,12.8,-4.6
C10,-3.199,0.115,-1.003,-14.8,-36.0,34.9
F11,-2.703,1.175,-1.634,13.9,34.6,-25.8
C12,0.223,-1.566,0.099,33.3,21.5,26.9
C13,1.106,-1.185,1.133,-18.7,-6.7,-22.3
H14,3.514,1.963,1.418,0.6,-3.3,9.1
H15,2.129,2.424,2.417,8.0,-5.2,3.4
H16,3.567,1.705,3.194,7.6,-0.1,8.7
H17,1.576,2.024,0.229,4.3,8.6,3.1
H18,0.062,1.373,-1.553,-0.5,2.1,-0.8
H19,-1.097,-0.380,-2.795,-2.2,2.1,7.6
H20,-0.844,-2.073,-2.355,-7.5,17.8,9.2
H21,-4.262,-0.028,-1.213,2.0,3.2,-3.1
H22,-3.094,0.292,0.084,-0.3,-6.6,-8.1
H23,-0.141,-2.551,0.086,-10.3,-26.1,-1.0
H24,1.402,-1.898,1.862,4.3,-9.5,12.5

**C[C@H]1COC1=O**

Energy above the relaxed shape: 3.5 kcal/mol

atom,x (Å),y (Å),z (Å),Fx (kcal/mol/Å),Fy (kcal/mol/Å),Fz (kcal/mol/Å)
C1,0.957,-0.315,-1.052,-17.0,-8.9,9.5
C2,-0.022,-0.481,0.106,-14.1,9.7,-8.7
C3,-0.036,0.525,1.256,31.7,47.0,-33.4
O4,-1.388,0.944,0.903,-3.5,12.5,19.3
C5,-1.450,0.087,-0.124,3.3,-23.6,-23.8
O6,-2.351,-0.088,-0.889,9.9,3.5,8.3
H7,0.624,-0.940,-1.901,10.3,5.1,10.9
H8,0.937,0.709,-1.357,2.1,15.8,-8.8
H9,1.958,-0.544,-0.704,3.0,-6.1,-6.2
H10,-0.062,-1.497,0.434,-1.7,-15.8,5.5
H11,0.676,1.404,1.108,-21.2,-26.1,4.2
H12,0.032,0.192,2.254,-2.9,-13.1,23.2

**CS/C=C/c1cccc(C(C)(C)C)c1**

Energy above the relaxed shape: 190.3 kcal/mol

atom,x (Å),y (Å),z (Å),Fx (kcal/mol/Å),Fy (kcal/mol/Å),Fz (kcal/mol/Å)
C1,3.458,-1.390,4.057,-13.8,-47.5,-59.3
S2,1.795,-0.989,4.523,-13.5,18.7,-34.4
C3,1.293,-0.412,2.855,16.4,-29.1,53.6
C4,0.461,0.543,2.624,-75.0,119.7,118.6
C5,-0.147,1.057,1.423,43.3,-101.9,12.6
C6,-0.679,2.206,1.229,-71.7,224.2,88.7
C7,-1.293,2.757,0.103,-0.4,-74.0,-86.6
C8,-1.315,1.828,-1.029,-21.0,37.7,-0.1
C9,-0.764,0.475,-0.836,-49.6,55.7,-91.0
C10,-0.749,-0.599,-1.981,-201.6,473.4,-115.3
C11,-0.463,-1.762,-1.752,307.2,-197.0,-160.0
C12,-0.080,0.201,-3.173,33.5,8.3,-13.6
C13,-2.402,-0.529,-2.550,82.0,-76.2,44.7
C14,-0.271,0.240,0.348,48.4,-175.1,10.7
H15,4.012,-1.979,4.722,10.9,-9.5,39.5
H16,4.044,-0.606,3.679,13.1,32.2,-1.5
H17,3.387,-2.116,3.194,-2.0,17.2,14.1
H18,1.501,-0.926,1.987,31.8,-42.5,-32.0
H19,0.048,1.208,3.681,30.3,-42.3,-71.8
H20,-0.791,2.986,2.172,16.9,-48.0,-46.6
H21,-1.781,3.733,-0.092,15.0,-16.5,21.9
H22,-1.877,2.250,-1.996,34.9,-32.9,48.2
H23,-0.843,-2.170,-1.080,-143.3,-151.6,241.0
H24,-0.406,-2.383,-2.625,-12.9,-12.7,-12.9
H25,0.666,-1.721,-1.534,-18.7,-14.8,7.5
H26,-0.307,1.334,-3.429,-9.4,-59.7,20.4
H27,-0.117,-0.408,-4.089,-10.7,6.4,1.0
H28,1.004,0.264,-3.015,2.5,-2.9,8.7
H29,-2.334,-1.106,-3.443,-8.4,-22.0,-11.2
H30,-2.736,0.368,-2.829,-22.1,87.4,-15.3
H31,-3.006,-0.942,-1.762,-9.7,-9.4,0.7
H32,-0.024,-1.017,0.370,-2.4,85.1,19.6